## Isomers of C14H23N3O2S2, computed (isolated molecules, 298.15 K, ±0.013 eV)

| isomer | enthalpy above the lowest of these (eV) |
| --- | --- |
| C[C@@H]1NCS[C@]2(C(=O)N[C@@H]3CC[C@H]4C[C@H]43)SCC[C@@]12NO | 0.000 |
| C[C@@H]1NCS[C@]2(C(=O)N[C@@H]3CC[C@@H]4C[C@@H]43)SCC[C@@]12NO | 0.007 |
| C[C@@H]1NCS[C@]2(C(=O)N[C@H]3CC[C@@H]4C[C@@H]43)SCC[C@]12NO | 0.012 |
| C[C@@H]1NCS[C@@]2(C(=O)N[C@H]3CC[C@@H]4C[C@@H]43)SCC[C@@]12NO | 0.109 |